Conformers of CP(C)N(NCCOc1cccs1)[C@@H](Cl)[C@H]1CCNC1, calculated (isolated molecules, atoms numbered as in the SMILES, hydrogens last, machine-learned potential, ±0.4 kJ/mol):

conformer,shape,ΔE (kJ/mol)
1,C1-P2-N4-N5 58°; P2-N4-N5-C6 -139°; N4-N5-C6-C7 71°; N5-C6-C7-O8 69°; C6-C7-O8-C9 -173°,0.0
2,C1-P2-N4-N5 -56°; P2-N4-N5-C6 102°; N4-N5-C6-C7 -168°; N5-C6-C7-O8 65°; C6-C7-O8-C9 -177°,15.8
3,C1-P2-N4-N5 66°; P2-N4-N5-C6 -62°; N4-N5-C6-C7 -172°; N5-C6-C7-O8 -64°; C6-C7-O8-C9 177°,20.2
4,C1-P2-N4-N5 -21°; P2-N4-N5-C6 -74°; N4-N5-C6-C7 -64°; N5-C6-C7-O8 179°; C6-C7-O8-C9 77°,26.0
5,C1-P2-N4-N5 -145°; P2-N4-N5-C6 77°; N4-N5-C6-C7 -180°; N5-C6-C7-O8 -180°; C6-C7-O8-C9 -179°,32.1